## Bond dissociation enthalpies, computed (isolated molecules, 298.15 K, machine-learned potential, ±0.5 kcal/mol)

### C=CCCCC(F)Cl

bond: radicals formed | bond dissociation enthalpy (kcal/mol)
- C-F: C=CCCC[CH]Cl + [F] (fluorine atom) | 111.6
- C-H: [CH]=CCCCC(F)Cl + [H] (hydrogen atom) | 111.3
- C-H: C=[C]CCCC(F)Cl + [H] (hydrogen atom) | 107.7
- C-C: [CH]=C (vinyl radical) + [CH2]CCC(F)Cl | 100.1
- C-H: C=CC[CH]CC(F)Cl + [H] (hydrogen atom) | 99.3
- C-H: C=CCC[CH]C(F)Cl + [H] (hydrogen atom) | 99.1
- C-H: C=CCCC[C](F)Cl + [H] (hydrogen atom) | 97.8
- C-C: [CH2]CCC=C + F[CH]Cl | 92.4
- C-C: [CH2]CC=C + [CH2]C(F)Cl | 90.6
- C-Cl: C=CCCC[CH]F + [Cl] (chlorine atom) | 85.7
- C-H: C=C[CH]CCC(F)Cl + [H] (hydrogen atom) | 85.5
- C-C: [CH2]C=C (allyl radical) + [CH2]CC(F)Cl | 74.8

### NCNC(=O)C(N)C=O

- N-H: NC[N]C(=O)C(N)C=O + [H] (hydrogen atom) | 113.0
- N-H: [NH]CNC(=O)C(N)C=O + [H] (hydrogen atom) | 102.3
- C-N: [NH]CN + NC([C]=O)C=O | 102.1
- N-H: [NH]C(C=O)C(=O)NCN + [H] (hydrogen atom) | 102.1
- C-N: [CH2]N + [NH]C(=O)C(N)C=O | 97.7
- C-H: NCNC(=O)C(N)[C]=O + [H] (hydrogen atom) | 93.5
- C-H: N[CH]NC(=O)C(N)C=O + [H] (hydrogen atom) | 92.8
- C-N: [NH2] (amino radical) + [CH2]NC(=O)C(N)C=O | 82.4
- C-N: NCNC(=O)[CH]C=O + [NH2] (amino radical) | 79.4
- C-H: NCNC(=O)[C](N)C=O + [H] (hydrogen atom) | 76.9
- C-C: N[CH]C(=O)NCN + [CH]=O (formyl radical) | 72.7
- C-C: NCN[C]=O + N[CH]C=O | 66.1

### COc1ccc(C)o1

- C-H: COc1[c]cc(C)o1 + [H] (hydrogen atom) | 120.7
- C-H: COc1c[c]c(C)o1 + [H] (hydrogen atom) | 119.4
- C-C: COc1cc[c]o1 + [CH3] (methyl radical) | 113.6
- C-O: C[O] (methoxy radical) + Cc1cc[c]o1 | 108.6
- C-H: [CH2]Oc1ccc(C)o1 + [H] (hydrogen atom) | 98.8
- C-H: [CH2]c1ccc(OC)o1 + [H] (hydrogen atom) | 85.6
- C-O: [CH3] (methyl radical) + Cc1ccc([O])o1 | 43.2